## Computed conformers (isolated molecules, atoms numbered as in the SMILES, hydrogens last, machine-learned potential, ±0.4 kJ/mol)

### NC(=O)N1NC[C@H](C(F)(F)F)[C@H]1/C=N\O

conformer: shape, energy above the lowest (kJ/mol)
- 1: H16-N1-C2-O3 -12°; N1-C2-N4-N5 -23°; C6-C7-C8-F9 -56°; C7-C12-C13-N14 61°; C13-N14-O15-H24 180°; hydrogen bond N5-H···O15 2.28 Å, 0.00
- 2: H16-N1-C2-O3 -170°; N1-C2-N4-N5 -23°; C6-C7-C8-F9 61°; C7-C12-C13-N14 -67°; C13-N14-O15-H24 -177°, 6.69
- 3: H16-N1-C2-O3 -164°; N1-C2-N4-N5 -24°; C6-C7-C8-F9 -63°; C7-C12-C13-N14 -104°; C13-N14-O15-H24 -175°, 10.98
- 4: H16-N1-C2-O3 161°; N1-C2-N4-N5 -10°; C6-C7-C8-F9 -57°; C7-C12-C13-N14 -68°; C13-N14-O15-H24 -177°, 11.25
- 5: H16-N1-C2-O3 18°; N1-C2-N4-N5 -19°; C6-C7-C8-F9 65°; C7-C12-C13-N14 49°; C13-N14-O15-H24 179°, 13.93

### NC(=O)N1NC[C@H](C(F)(F)F)[C@@H]1/C=N\O

- 1: H16-N1-C2-O3 13°; N1-C2-N4-N5 24°; C6-C7-C8-F9 174°; C7-C12-C13-N14 76°; C13-N14-O15-H24 178°, 0.00
- 2: H16-N1-C2-O3 170°; N1-C2-N4-N5 24°; C6-C7-C8-F9 -54°; C7-C12-C13-N14 -88°; C13-N14-O15-H24 179°; hydrogen bond N5-H···O15 2.11 Å, 10.58
- 3: H16-N1-C2-O3 -165°; N1-C2-N4-N5 22°; C6-C7-C8-F9 53°; C7-C12-C13-N14 83°; C13-N14-O15-H24 179°, 16.85
- 4: H16-N1-C2-O3 -158°; N1-C2-N4-N5 -14°; C6-C7-C8-F9 71°; C7-C12-C13-N14 -79°; C13-N14-O15-H24 -177°, 22.84
- 5: H16-N1-C2-O3 155°; N1-C2-N4-N5 -169°; C6-C7-C8-F9 68°; C7-C12-C13-N14 153°; C13-N14-O15-H24 -178°; hydrogen bond N1-H···O15 2.15 Å, 22.92